Calculated effects of one substituent (isolated molecules, 298.15 K, ±0.02 eV):

Bond dissociation enthalpy:

substituent: molecule; product; bond dissociation enthalpy (eV)
2-furyl: O=[N+]([O-])[SiH2]Cc1ccco1; O=[N+]([O-])[SiH2] + [CH2]c1ccco1; 3.302
isopropenyl: C=C(C)C[SiH2][N+](=O)[O-]; [CH2]C(=C)C + O=[N+]([O-])[SiH2]; 3.410
cyano: N#CC[SiH2][N+](=O)[O-]; [CH2]C#N + O=[N+]([O-])[SiH2]; 3.592
ethyl: CCC[SiH2][N+](=O)[O-]; [CH2]CC + O=[N+]([O-])[SiH2]; 3.933
isopropyl: CC(C)C[SiH2][N+](=O)[O-]; [CH2]C(C)C + O=[N+]([O-])[SiH2]; 3.939
H: C[SiH2][N+](=O)[O-]; [CH3] + O=[N+]([O-])[SiH2]; 4.063

Deprotonation enthalpy:

substituent: molecule; product; deprotonation enthalpy (eV)
cyano: N#CCOC(=N)CC(=O)O; N#CCOC(=N)[CH-]C(=O)O; 14.522
4-(trifluoromethyl)phenyl: N=C(CC(=O)O)OCc1ccc(C(F)(F)F)cc1; N=C([CH-]C(=O)O)OCc1ccc(C(F)(F)F)cc1; 14.652
2-oxopropyl: CC(=O)CCOC(=N)CC(=O)O; CC(=O)CCOC(=N)[CH-]C(=O)O; 14.765
amino: N=C(CC(=O)O)OCN; N=C([CH-]C(=O)O)OCN; 14.839
silyl: N=C(CC(=O)O)OC[SiH3]; N=C([CH-]C(=O)O)OC[SiH3]; 14.846
isopropyl: CC(C)COC(=N)CC(=O)O; CC(C)COC(=N)[CH-]C(=O)O; 14.919
cyclopropyl: N=C(CC(=O)O)OCC1CC1; N=C([CH-]C(=O)O)OCC1CC1; 14.941
H: COC(=N)CC(=O)O; COC(=N)[CH-]C(=O)O; 14.959

substituent: molecule; product; deprotonation enthalpy (eV)
carboxy: CSCC(=O)CC(=O)O; CS[CH-]C(=O)CC(=O)O; 14.436
methylsulfonyl: CSCC(=O)CS(C)(=O)=O; CS[CH-]C(=O)CS(C)(=O)=O; 14.771
nitro: CSCC(=O)C[N+](=O)[O-]; CS[CH-]C(=O)C[N+](=O)[O-]; 14.788
carbamoyl: CSCC(=O)CC(N)=O; CS[CH-]C(=O)CC(N)=O; 14.839
cyano: CSCC(=O)CC#N; CS[CH-]C(=O)CC#N; 14.877
acetamido: CSCC(=O)CNC(C)=O; CS[CH-]C(=O)CNC(C)=O; 14.952
formyl: CSCC(=O)CC=O; CS[CH-]C(=O)CC=O; 15.020
trifluoromethyl: CSCC(=O)CC(F)(F)F; CS[CH-]C(=O)CC(F)(F)F; 15.021
2-hydroxyethyl: CSCC(=O)CCCO; CS[CH-]C(=O)CCCO; 15.022
hydroxymethyl: CSCC(=O)CCO; CS[CH-]C(=O)CCO; 15.046
hydroxy: CSCC(=O)CO; CS[CH-]C(=O)CO; 15.051
acetyl: CSCC(=O)CC(C)=O; CS[CH-]C(=O)CC(C)=O; 15.069
bromo: CSCC(=O)CBr; CS[CH-]C(=O)CBr; 15.087
mercapto: CSCC(=O)CS; CS[CH-]C(=O)CS; 15.088
chloro: CSCC(=O)CCl; CS[CH-]C(=O)CCl; 15.090
fluoro: CSCC(=O)CF; CS[CH-]C(=O)CF; 15.175
acetoxy: CSCC(=O)COC(C)=O; CS[CH-]C(=O)COC(C)=O; 15.207
2-thienyl: CSCC(=O)Cc1cccs1; CS[CH-]C(=O)Cc1cccs1; 15.214
methoxycarbonyl: COC(=O)CC(=O)CSC; COC(=O)CC(=O)[CH-]SC; 15.232
ethynyl: C#CCC(=O)CSC; C#CCC(=O)[CH-]SC; 15.255
phenyl: CSCC(=O)Cc1ccccc1; CS[CH-]C(=O)Cc1ccccc1; 15.256
methylthio: CSCC(=O)CSC; CS[CH-]C(=O)CSC; 15.292
amino: CSCC(=O)CN; CS[CH-]C(=O)CN; 15.307
benzyl: CSCC(=O)CCc1ccccc1; CS[CH-]C(=O)CCc1ccccc1; 15.323
aminomethyl: CSCC(=O)CCN; CS[CH-]C(=O)CCN; 15.325
vinyl: C=CCC(=O)CSC; C=CCC(=O)[CH-]SC; 15.326
methoxy: COCC(=O)CSC; COCC(=O)[CH-]SC; 15.330
tert-butyl: CSCC(=O)CC(C)(C)C; CS[CH-]C(=O)CC(C)(C)C; 15.359
4-aminophenyl: CSCC(=O)Cc1ccc(N)cc1; CS[CH-]C(=O)Cc1ccc(N)cc1; 15.366
isopropyl: CSCC(=O)CC(C)C; CS[CH-]C(=O)CC(C)C; 15.400
cyclopropyl: CSCC(=O)CC1CC1; CS[CH-]C(=O)CC1CC1; 15.416
dimethylamino: CSCC(=O)CN(C)C; CS[CH-]C(=O)CN(C)C; 15.422
ethyl: CCCC(=O)CSC; CCCC(=O)[CH-]SC; 15.454
methyl: CCC(=O)CSC; CCC(=O)[CH-]SC; 15.473
H: CSCC(C)=O; CS[CH-]C(C)=O; 15.491